Calculated positions (Å), a relaxed molecule. Atoms in the order of the SMILES, hydrogens last

# C#CC[C@@H](O)C#CC

Triple bonds: C1#C2, C6#C7

Angles: C1–C2–C3 177°, C2–C3–C4 111°, C3–C4–O5 111°, C3–C4–C6 111°, O5–C4–C6 112°, C4–C6–C7 178°, C6–C7–C8 180°

C4 [C@@H]: H12, O5, C6 clockwise seen from C3

atom x y z
C1 -2.148 -0.811 1.689
C2 -1.311 -1.322 0.988
C3 -0.325 -1.899 0.079
C4 -0.027 -0.951 -1.093
O5 -1.199 -0.686 -1.839
C6 0.622 0.280 -0.626
C7 1.129 1.297 -0.221
C8 1.734 2.532 0.267
H9 -2.875 -0.373 2.328
H10 -0.713 -2.831 -0.331
H11 0.597 -2.115 0.616
H12 0.640 -1.468 -1.781
H13 -1.807 -0.221 -1.256
H14 1.423 3.377 -0.344
H15 1.438 2.725 1.295
H16 2.820 2.468 0.230